# Enthalpies of isomers of C7H18N4O, calculated (gas phase, 298.15 K, machine-learned potential, ±0.01 eV)

isomer: ΔH relative to the lowest isomer listed (eV)
CCO[C@H]1CNCC[C@]1(N)NN: 0.000
CCO[C@H]1CNCC[C@@]1(N)NN: 0.057